# Proton affinities of CN(CC(O)C[Si](C)(C)C)c1cccnc1, calculated (gas phase, 298.15 K, ±3 kJ/mol)

| ion formed | atom | proton affinity (kJ/mol) |
| --- | --- | --- |
| CN(CC(O)C[Si](C)(C)C)c1ccc[nH+]c1 | N | 984 |
| C[NH+](CC(O)C[Si](C)(C)C)c1cccnc1 | N | 954 |